Distorted molecules: calculated positions (Å) and forces (kcal/mol/Å, ±0.2); atoms in the order of the SMILES, hydrogens last

Nc1ccc(C/C(O)=C\C(=O)O)cc1

Energy above the relaxed shape: 161.3 kcal/mol

{"atoms": ["N", "C", "C", "C", "C", "C", "C", "O", "C", "C", "O", "O", "C", "C", "H", "H", "H", "H", "H", "H", "H", "H", "H", "H", "H"],
 "positions": [[-2.805, -0.043, 3.553], [-1.833, -0.014, 2.571], [-1.879, 0.862, 1.405], [-0.975, 0.723, 0.403], [0.364, 0.187, 0.542], [1.24, 0.094, -0.486], [0.896, -0.741, -1.653], [0.142, -1.837, -1.408], [1.05, -0.682, -2.863], [1.816, 0.616, -3.498], [2.475, 1.59, -2.838], [2.002, 0.726, -4.823], [0.345, -0.731, 1.791], [-0.816, -0.726, 2.671], [-2.539, -0.287, 4.467], [-3.398, 0.817, 3.595], [-2.841, 1.692, 1.255], [-0.927, 1.513, -0.241], [2.221, -0.507, -0.173], [1.615, 1.011, -0.723], [-0.174, -1.848, -0.536], [0.68, -1.196, -3.631], [2.458, 1.326, -5.04], [1.15, -1.489, 1.91], [-0.571, -1.334, 3.492]],
 "forces": [[-53.8, 49.4, -20.5], [-140.0, 136.3, -40.0], [-94.7, 18.9, 26.6], [70.5, 21.5, 31.9], [-153.6, -105.8, 188.9], [141.0, -75.9, -49.8], [-76.8, -33.1, 159.6], [1.3, -27.5, -5.9], [125.6, 183.8, -207.9], [91.7, 87.5, 80.4], [-84.2, -111.7, -46.2], [-271.0, -355.4, 104.6], [-15.6, 44.7, -77.1], [230.4, -113.6, -21.4], [15.6, -10.3, 20.7], [18.2, -29.6, -5.1], [66.7, -61.4, 11.8], [-18.8, 39.8, -58.0], [-37.8, 29.8, 0.1], [23.7, 57.0, -32.9], [-14.2, 1.1, 46.3], [-34.9, -60.2, -49.6], [234.8, 313.9, -91.1], [-11.9, 20.1, 6.0], [-12.3, -19.3, 28.8]]}

OCCC1=C[C@@H]1c1cccs1

Energy above the relaxed shape: 87.3 kcal/mol

{"atoms": ["O", "C", "C", "C", "C", "C", "C", "C", "C", "C", "S", "H", "H", "H", "H", "H", "H", "H", "H", "H", "H"],
 "positions": [[1.342, 1.333, -1.146], [0.101, 1.325, -1.939], [-0.101, -0.224, -2.438], [-0.478, -1.1, -1.352], [-1.251, -1.794, -0.728], [0.0, -1.784, -0.154], [0.215, -0.79, 1.005], [-0.694, 0.117, 1.583], [-0.063, 0.877, 2.624], [1.053, 0.383, 3.187], [1.546, -0.955, 2.219], [1.161, 0.98, -0.136], [-0.842, 1.686, -1.426], [0.193, 2.043, -2.678], [0.672, -0.424, -2.874], [-1.107, 0.047, -3.025], [-2.221, -2.39, -0.773], [0.929, -2.407, -0.168], [-1.534, 0.47, 1.089], [-0.662, 1.685, 3.299], [1.594, 0.622, 4.161]],
 "forces": [[-41.6, -11.0, 66.1], [5.1, -69.3, 77.3], [-258.4, 152.7, 94.3], [89.3, 89.8, -91.5], [-210.0, -140.8, 22.8], [134.2, 46.3, 89.3], [-14.0, -12.8, 62.7], [81.6, 4.4, -16.7], [-83.9, 54.8, 74.0], [31.3, -20.7, 11.5], [1.8, -9.3, -29.9], [5.9, 28.2, -89.1], [25.1, -16.5, 5.2], [18.8, 18.5, -46.4], [188.8, -60.3, -124.0], [52.4, -34.3, 4.7], [32.4, 27.2, 8.2], [-31.9, -10.8, -11.5], [-37.2, 8.1, -16.8], [30.9, -40.2, -48.6], [-20.6, -3.9, -41.4]]}